Computed geometry (isolated molecules, Å, at the energy minimum)

**C/N=C(/CF)OC, C4H8FNO**

Rotational constants (GHz): 3.828, 2.039, 1.453

15
C/N=C(/CF)OC C4H8FNO
H -0.0784 1.5667 -2.9778
C -0.0732 0.7279 -2.2884
H -0.9646 -2.5534 0.6300
H 1.0380 1.8764 1.2632
H -1.4937 -1.0994 1.4914
F 1.6678 0.0510 1.8553
H 0.6039 -0.0357 -2.6735
C 0.6574 0.8654 1.3559
H -1.0706 0.2892 -2.2412
C -0.6522 -1.5807 0.9935
H 0.1770 -1.6973 1.6860
N 0.3796 1.1956 -0.9873
C 0.2400 0.4043 -0.0094
O -0.2640 -0.8450 -0.1660
H -0.1670 0.8348 2.0682

**C/N=C(\CF)OC, C4H8FNO**

Rotational constants (GHz): 3.872, 2.019, 1.426

15
C/N=C(\CF)OC C4H8FNO
H 2.3998 0.3995 -0.9767
F -0.1112 1.6337 -1.8531
H -1.6436 -0.1582 2.9070
H -1.0532 -0.1299 -2.0339
N 0.8123 -0.3389 0.1600
C 1.7210 -0.4520 -0.9671
C -0.7973 -0.2684 2.2380
C -0.9388 0.6705 -1.3031
H 0.0572 0.3004 2.5968
H -0.5064 -1.3123 2.1470
H 2.3159 -1.3525 -0.8367
C -0.3398 0.1429 -0.0229
H 1.2258 -0.4970 -1.9390
O -1.2375 0.2391 0.9799
H -1.9042 1.1230 -1.0962

**CC/C(C)=C\C(N)=O, C6H11NO**

Rotational constants (GHz): 3.107, 1.425, 1.046

19
CC/C(C)=C\C(N)=O C6H11NO
H 1.6155 2.2558 0.6333
H 0.8084 -0.9275 2.3847
O -1.8833 -1.0643 -0.7460
H -0.4838 -1.7010 1.4540
H -0.5930 -0.3076 -3.5109
H -0.2853 1.3098 1.9198
C 0.4664 0.5373 0.0998
N -1.1666 -0.8231 -2.8717
C 0.2065 0.0482 -1.1230
H -2.0457 -1.1787 -3.2006
H -1.4990 0.4719 0.9426
C -0.4655 0.4466 1.2752
H 2.2649 0.7434 1.2337
H 2.4526 1.1579 -0.4774
C -0.2315 -0.8399 2.0684
H 0.9579 0.1646 -1.8959
H -0.8564 -0.8575 2.9600
C 1.7781 1.2081 0.3745
C -1.0403 -0.6439 -1.5207

**C#Cn1ncc(C)c1C(N)=O, C7H7N3O**

Rotational constants (GHz): 1.547, 1.183, 0.673

18
C#Cn1ncc(C)c1C(N)=O C7H7N3O
H 0.3526 2.4035 -2.5260
C -1.4733 -0.0294 0.4197
C 0.4177 0.9293 -0.9994
N 1.0213 -0.6652 0.4049
C -0.3205 1.9447 -1.8042
N 2.1684 -0.3146 -0.2328
N -1.7810 -0.9488 1.3639
H -1.1047 -1.5747 1.7595
C 1.1305 -2.5261 2.1479
O -2.3082 0.7145 -0.0658
C 1.0762 -1.6468 1.3285
H 2.5362 1.0961 -1.7068
C -0.0653 0.0705 -0.0356
C 1.7982 0.6386 -1.0692
H -0.7362 2.7215 -1.1661
H -1.1562 1.4920 -2.3319
H 1.1876 -3.3011 2.8708
H -2.7433 -1.0039 1.6427